Isomers, calculated (gas phase, 298.15 K)

**C6H10O2S (±1.7 kJ/mol)**

isomer: enthalpy above the lowest of these (kJ/mol)
O=C1CC[C@@H](O)C[C@@H]1S: 0
C=CCC(=O)SCCO: 67

**C9H14O (±0.8 kJ/mol)**

C#C[C@@H]1CC[C@@H](CCO)C1: 0
C#C[C@@H]1CC[C@H](CCO)C1: 0